Electron affinities of radicals, calculated (isolated molecules, 298.15 K, machine-learned potential, ±1.8 kJ/mol)

| radical | anion | electron affinity (kJ/mol) |
| --- | --- | --- |
| CCN=CC=C[NH] | CCN=CC=C[NH-] | 195.8 |